# Conformers (computed, gas phase, atoms numbered as in the SMILES, hydrogens last, ±0.4 kJ/mol)

## CC(C)[C@]12CCNC[C@@]1(NC(=O)C1CCC1)CC[C@@H](F)CC2

conformer	shape	ΔE (kJ/mol)
1	C1-C2-C4-C5 -158°; C8-C9-N10-C11 -35°; C9-N10-C11-O12 -6°; N10-C11-C13-C14 121°; C2 on C4 axial; C22 on C4 equatorial; N10 on C9 equatorial; C17 on C9 axial	0.00
2	C1-C2-C4-C5 -158°; C8-C9-N10-C11 -35°; C9-N10-C11-O12 -9°; N10-C11-C13-C14 47°; C2 on C4 axial; C22 on C4 equatorial; N10 on C9 equatorial; C17 on C9 axial	2.69
3	C1-C2-C4-C5 173°; C8-C9-N10-C11 154°; C9-N10-C11-O12 5°; N10-C11-C13-C14 102°; C2 on C4 equatorial; C22 on C4 axial; N10 on C9 axial; C17 on C9 equatorial; hydrogen bond N10-H···N7 2.11 Å	7.00
4	C1-C2-C4-C5 -161°; C8-C9-N10-C11 -33°; C9-N10-C11-O12 -12°; N10-C11-C13-C14 64°; hydrogen bond N7-H···O12 2.03 Å	10.35
5	C1-C2-C4-C5 -55°; C8-C9-N10-C11 -55°; C9-N10-C11-O12 -3°; N10-C11-C13-C14 111°	10.40

## CC(=O)O[C@H]1C=CCC[C@H]1[S@](C)=O

conformer	shape	ΔE (kJ/mol)
1	C1-C2-O4-C5 176°; C2-O4-C5-C6 80°; C9-C10-S11-C12 -79°	0.00
2	C1-C2-O4-C5 170°; C2-O4-C5-C6 135°; C9-C10-S11-C12 -175°	0.93
3	C1-C2-O4-C5 171°; C2-O4-C5-C6 165°; C9-C10-S11-C12 -51°	4.01
4	C1-C2-O4-C5 178°; C2-O4-C5-C6 159°; C9-C10-S11-C12 78°	11.82

## CC(=O)O[C@H]1C=CCC[C@H]1[S@@](C)=O

conformer	shape	ΔE (kJ/mol)
1	C1-C2-O4-C5 177°; C2-O4-C5-C6 139°; C9-C10-S11-C12 -161°	0.00
2	C1-C2-O4-C5 -176°; C2-O4-C5-C6 153°; C9-C10-S11-C12 -143°	7.43
3	C1-C2-O4-C5 171°; C2-O4-C5-C6 141°; C9-C10-S11-C12 -69°	8.76
4	C1-C2-O4-C5 175°; C2-O4-C5-C6 80°; C9-C10-S11-C12 46°	9.35

## CC(=O)O[C@H]1C=CCC[C@@H]1[S@@](C)=O

conformer	shape	ΔE (kJ/mol)
1	C1-C2-O4-C5 176°; C2-O4-C5-C6 142°; C9-C10-S11-C12 -59°	0.00
2	C1-C2-O4-C5 179°; C2-O4-C5-C6 142°; C9-C10-S11-C12 -58°	1.32
3	C1-C2-O4-C5 180°; C2-O4-C5-C6 75°; C9-C10-S11-C12 71°	7.14
4	C1-C2-O4-C5 177°; C2-O4-C5-C6 -64°; C9-C10-S11-C12 171°	9.46